# Conformers (computed, gas phase, atoms numbered as in the SMILES, hydrogens last, from a machine-learned potential, ±0.1 kcal/mol)

## O=C(N[C@@H]1CC[C@@H](/N=N/[C@@H]2Cc3cnoc3C2)NC1)c1ncsn1

{"conformer": "1", "shape": "O1-C2-N3-C4 1°; C2-N3-C4-C5 -159°; C6-C7-N8-N9 -100°; N8-N9-C10-C11 -114°; O1-C2-C20-N21 -180°; N3 on C4 equatorial; N8 on C7 equatorial", "energy_above_the_lowest_kcal_per_mol": 0.00}
{"conformer": "2", "shape": "O1-C2-N3-C4 -2°; C2-N3-C4-C5 -81°; C6-C7-N8-N9 102°; N8-N9-C10-C11 136°; O1-C2-C20-N21 178°; N3 on C4 equatorial; N8 on C7 equatorial", "energy_above_the_lowest_kcal_per_mol": 1.13}
{"conformer": "3", "shape": "O1-C2-N3-C4 -3°; C2-N3-C4-C5 -79°; C6-C7-N8-N9 -79°; N8-N9-C10-C11 -112°; O1-C2-C20-N21 -1°; N3 on C4 equatorial; N8 on C7 equatorial", "energy_above_the_lowest_kcal_per_mol": 1.38}
{"conformer": "4", "shape": "O1-C2-N3-C4 1°; C2-N3-C4-C5 62°; C6-C7-N8-N9 -83°; N8-N9-C10-C11 -108°; O1-C2-C20-N21 -178°; N3 on C4 equatorial; N8 on C7 equatorial", "energy_above_the_lowest_kcal_per_mol": 1.61}
{"conformer": "5", "shape": "O1-C2-N3-C4 2°; C2-N3-C4-C5 -157°; C6-C7-N8-N9 106°; N8-N9-C10-C11 48°; O1-C2-C20-N21 3°; N3 on C4 equatorial; N8 on C7 equatorial", "energy_above_the_lowest_kcal_per_mol": 2.90}

## CC(=O)OCC(=O)/C=C/C1CCC1

{"conformer": "1", "shape": "C1-C2-O4-C5 -172°; C2-O4-C5-C6 74°; O4-C5-C6-O7 2°; C5-C6-C8-C9 1°; C8-C9-C10-C11 -128°", "energy_above_the_lowest_kcal_per_mol": 0.00}
{"conformer": "2", "shape": "C1-C2-O4-C5 -171°; C2-O4-C5-C6 74°; O4-C5-C6-O7 1°; C5-C6-C8-C9 178°; C8-C9-C10-C11 -130°", "energy_above_the_lowest_kcal_per_mol": 0.01}
{"conformer": "3", "shape": "C1-C2-O4-C5 170°; C2-O4-C5-C6 -74°; O4-C5-C6-O7 -1°; C5-C6-C8-C9 178°; C8-C9-C10-C11 -130°", "energy_above_the_lowest_kcal_per_mol": 0.03}
{"conformer": "4", "shape": "C1-C2-O4-C5 -171°; C2-O4-C5-C6 75°; O4-C5-C6-O7 1°; C5-C6-C8-C9 2°; C8-C9-C10-C11 -131°", "energy_above_the_lowest_kcal_per_mol": 0.85}